Calculated heats of reaction (gas phase, 298.15 K, ±0.03 eV)

reaction: type; ΔH (eV); Gibbs energy of reaction (eV)
O=C(OCS)c1cc(Cl)ccc1Cl + hydrogen chloride (Cl) → O=C(OCS)c1cccc(Cl)c1 + chlorine (ClCl): reverse of the chlorination of the aromatic ring; 1.023; 0.999
O=C(O)c1cccc(Cl)c1 + OCS → O=C(OCS)c1cccc(Cl)c1 + water (O): reverse of the hydrolysis of the C(=O)-O bond; -0.144; -0.060
O=C(OCS)c1ccc([N+](=O)[O-])c(Cl)c1 + water (O) → O=C(OCS)c1cccc(Cl)c1 + nitric acid (O[N+](=O)[O-]): reverse of the nitration of the aromatic ring with nitric acid; 0.958; 0.895
O=C(OC(S)Cl)c1cccc(Cl)c1 + hydrogen chloride (Cl) → O=C(OCS)c1cccc(Cl)c1 + chlorine (ClCl): reverse of the chlorination of a saturated carbon; 1.091; 1.062